Isomers of C9H14O2, calculated (gas phase, 298.15 K, machine-learned potential, ±0.009 eV)

{"isomer": "C=C[C@@H]1CCCC[C@@H]1C(=O)O", "enthalpy_above_the_lowest_of_these_ev": 0.063}
{"isomer": "C=C[C@@H]1CCCC[C@H]1C(=O)O", "enthalpy_above_the_lowest_of_these_ev": 0.000}